A relaxed molecule, computed positions (nm). Atoms in the order of the SMILES, hydrogens last

COCNC(=O)N[N+](=O)[O-]:

Bonds of each atom but hydrogen, with their lengths:
C1: O2 0.1418, H11 0.1084, H12 0.1092, H13 0.1093
O2: C1 0.1418, C3 0.1396
C3: O2 0.1396, N4 0.1447, H14 0.1090, H15 0.1087
N4: C3 0.1447, C5 0.1342, H16 0.1006
C5: N4 0.1342, O6 0.1211, N7 0.1424
O6: C5 0.1211
N7: C5 0.1424, N8 0.1377, H17 0.1008
N8: N7 0.1377, O9 0.1213, O10 0.1221
O9: N8 0.1213
O10: N8 0.1221

Angles: C1–O2–C3 113°, O2–C3–N4 113°, C3–N4–C5 121°, N4–C5–O6 127°, N4–C5–N7 117°, O6–C5–N7 116°, C5–N7–N8 129°, N7–N8–O9 115°, N7–N8–O10 119°, O9–N8–O10 126°

atom x y z
C1 -0.0511 -0.2406 0.0584
O2 -0.0945 -0.2009 -0.0706
C3 -0.1363 -0.0678 -0.0753
N4 -0.0272 0.0265 -0.0633
C5 -0.0012 0.0883 0.0529
O6 -0.0635 0.0781 0.1563
N7 0.1128 0.1736 0.0573
N8 0.1845 0.2278 -0.0470
O9 0.2535 0.3233 -0.0180
O10 0.1763 0.1753 -0.1569
H11 -0.0304 -0.3469 0.0529
H12 0.0397 -0.1876 0.0879
H13 -0.1287 -0.2215 0.1330
H14 -0.2072 -0.0453 0.0044
H15 -0.1827 -0.0542 -0.1726
H16 0.0363 0.0415 -0.1399
H17 0.1199 0.2305 0.1402